## Calculated geometry (isolated molecules, Å, at the energy minimum)

33
C8H21NO2Si
H 0.6480 2.7381 2.3331
C -2.5287 -1.8957 -0.9680
C 0.2987 -0.8082 -0.9382
H -1.2437 -3.0572 1.8779
C -0.6129 -1.0970 0.2491
H 0.0134 -1.3429 1.1071
H 0.1867 -2.7080 -1.1492
O 0.8345 -2.0375 -1.4135
C 2.6941 2.7997 -0.1009
H 2.5900 3.8012 0.3191
H -0.0060 2.5923 -1.9728
C -2.0426 -2.7738 1.1953
H 2.9663 2.9023 -1.1521
H -0.4245 3.6160 -0.6025
H -1.1936 2.0423 -0.7903
H -0.3007 1.2746 2.0787
H -2.1014 -1.5475 -1.9061
C 0.6722 1.7338 1.9064
H -1.2025 -0.2022 0.5000
H 3.5177 2.3013 0.4116
H -0.2668 -0.3197 -1.7406
H -2.6915 -2.0440 1.7013
H -2.6353 -3.6582 0.9677
H -3.1866 -1.1087 -0.5702
O 2.3338 -0.5794 0.3532
C -0.2534 2.5831 -0.9099
H 2.0302 0.2264 -1.5286
Si 1.1233 1.8142 0.0973
H 1.4204 1.1538 2.4471
H -3.1316 -2.7775 -1.1759
C 1.4814 0.0801 -0.5863
H 2.4826 -1.4598 -0.0095
N -1.4717 -2.2417 -0.0304
SMILES: CN(C)C[C@H](O)[C@H](O)[Si](C)(C)C

33
C8H21NO2Si
Si -1.5831 1.4994 -1.0467
C -0.9586 -0.2284 -0.5488
H 0.2655 1.9184 -2.6579
H 2.9114 -2.9028 2.7829
H 3.0889 -0.1985 0.4076
H 2.4300 -3.7201 1.2845
C 0.8698 -1.6670 0.4419
C 3.2034 -1.2024 0.8114
H 0.6073 2.6635 -1.0928
H -3.4331 2.1901 -2.5485
H 0.0377 -2.2227 0.8727
C 0.3903 -0.2496 0.1513
H 1.1165 0.2678 -0.4877
H -2.5853 0.7898 -3.2043
H 1.1633 -2.1613 -0.4967
C 2.1359 -2.9582 2.0208
H -1.4478 2.5222 1.1977
H -0.5321 3.4209 -2.2041
H -3.0531 1.8394 0.9157
C -2.9567 1.2446 -2.2848
C -2.2341 2.3933 0.4548
H -2.6173 3.3771 0.1787
H -0.8700 -0.8327 -1.4583
C -0.1787 2.4618 -1.8218
O 0.2468 0.4497 1.3804
N 1.9572 -1.6501 1.4133
H 3.5271 -1.8693 -0.0012
H 0.8848 0.0276 1.9756
H -1.9047 -0.4541 1.1166
H 3.9843 -1.1769 1.5690
H 1.2072 -3.2733 2.4917
O -1.9518 -0.8845 0.2566
H -3.7209 0.5863 -1.8697
SMILES: CN(C)C[C@H](O)[C@@H](O)[Si](C)(C)C

13
C4H5ClO3
O -0.2703 0.7319 0.8742
H 1.6831 1.2164 1.2626
H -2.0892 -0.6118 -2.9073
H 1.5225 -0.9284 1.7807
C -1.1992 -0.6682 -2.2994
O 1.0643 -0.5939 -0.3576
C -1.1392 -0.0363 -1.1250
C 0.8222 0.8315 1.8075
Cl 0.0360 -1.6108 -3.0063
H 0.4765 1.5341 2.5553
C 0.0100 -0.0226 -0.2035
H -2.0072 0.5256 -0.8139
O 1.0905 -0.3675 2.4328
SMILES: O=C(/C=C\Cl)OCO

44
C13H20N2O7S2
C -0.1917 4.2892 0.6726
H 0.0752 -0.9012 1.4167
H -1.1798 -2.1074 1.1872
C -0.6499 -1.2870 0.7005
O -0.3617 5.3836 1.1347
C -2.8867 -0.5586 -0.2134
O 2.5971 -2.1030 1.4746
S -0.3011 0.5730 -1.8663
H 0.3614 -3.8641 0.1408
H 2.4378 -0.1928 0.9971
H 0.4341 3.9072 3.2050
O -2.6180 2.6384 0.8986
H -0.3555 -3.1460 -2.2188
H -0.1037 1.3338 0.3977
H 1.8058 4.6097 2.3270
C -3.9321 -0.8787 -0.7181
O 1.0014 -3.3199 2.2701
H 2.8954 -2.6399 -1.0336
C 0.8363 -0.7793 -1.3563
C 1.0221 -3.0202 -0.0422
H 1.8159 2.8710 2.7393
H -0.0681 3.4509 -1.3183
C -0.8936 -2.5579 -1.4745
C -0.8174 3.8012 -0.6084
H 1.7552 -3.6370 -1.9572
H 2.4903 0.3390 -1.4857
C -1.6545 -0.1449 0.4596
H -1.5446 -3.2255 -0.9117
O -2.7516 2.3919 -1.5783
C 1.2006 3.7175 2.4586
H -1.9453 0.2224 1.4475
H 2.6223 -4.3377 -0.5971
C 2.1533 -3.4275 -0.9663
N 1.5901 -2.7890 1.3437
O 1.9693 0.3813 0.3792
N 2.1172 -0.3490 -0.8405
H -4.8514 -1.1430 -1.1790
S -1.9840 2.4630 -0.3741
O 0.5901 3.3476 1.2143
C 0.0945 -1.8576 -0.5245
H -1.5180 -1.8388 -1.9939
H 1.0845 -1.2280 -2.3230
H -1.4091 4.5988 -1.0506
C -0.9318 1.0144 -0.2329
SMILES: C#C[C@H]1C[C@](C)([C@@H](C)[N+](=O)[O-])[C@H](NO)S[C@H]1S(=O)(=O)CC(=O)OC

20
C7H8ClF3O
C 1.5004 -0.0981 2.8004
F -2.2219 0.6103 -2.6639
Cl 2.9601 0.7165 2.1130
C 0.2678 0.6421 2.4360
C -0.2902 -0.1228 -1.5580
C -1.0487 -0.0191 -2.8456
H -2.0167 -0.6224 -0.3908
O -0.3108 -0.8843 0.7427
H 0.0227 1.5478 2.9694
H 1.5008 -1.1041 2.3975
F -1.3426 -1.2377 -3.3277
C -0.9776 -0.9468 -0.5012
C -0.5385 0.2571 1.4472
H 1.4225 0.4053 -0.4667
H 1.6624 -0.1264 3.8725
C 0.8853 0.4766 -1.4007
H -1.4240 0.8160 1.1665
H -0.9855 -1.9957 -0.7914
H 1.3248 1.0478 -2.2034
F -0.3902 0.6379 -3.7957
SMILES: C=C(CO/C=C\CCl)C(F)(F)F

33
C13H18OS
C 3.6319 -0.8954 0.7441
H 2.0834 -1.2226 2.1928
S -0.4401 -0.9896 0.8259
C -1.1300 -0.1273 -1.6530
C 4.7962 -1.0405 1.4398
H -0.3265 0.1892 -3.5765
H -3.7005 1.3279 1.9907
H 5.6351 -0.3577 -1.6671
C -2.6990 0.5266 0.2572
C -3.5420 -0.7458 0.1894
H 4.8781 -1.2688 2.4876
C 5.8568 -0.8285 0.5050
C -2.6880 1.0546 1.6915
H -4.5522 -0.5314 0.5396
C 2.2515 -0.9755 1.1526
H -4.3276 1.8260 -0.3044
O 3.9056 -0.6089 -0.5609
H -2.3127 0.3117 2.3930
H -2.7318 2.5118 -0.6260
H 1.3753 -0.5091 -0.7141
H -1.6456 -1.0372 -1.9375
C -0.4016 0.5319 -2.5546
C 1.2147 -0.7661 0.3261
C -1.2472 0.2853 -0.2224
H -3.6181 -1.1247 -0.8295
C 5.2600 -0.5721 -0.6839
H -2.0598 1.9431 1.7721
H 6.9150 -0.8635 0.6914
H -0.6887 1.2117 -0.0678
H 0.1358 1.4335 -2.2895
C -3.3192 1.5922 -0.6476
H -3.3786 1.2548 -1.6814
H -3.1299 -1.5358 0.8174
SMILES: C=C[C@H](S/C=C/c1ccco1)C(C)(C)C